**Enthalpies of homolysis of O=C(O)C1CCC1=O, computed (isolated molecules, 298.15 K, ±1.9 kJ/mol)**

| bond | radicals formed | enthalpy of homolysis (kJ/mol) |
| --- | --- | --- |
| C-C | O=[C]O + O=C1[CH]CC1 | 355.3 |
| C-H | O=C(O)[C]1CCC1=O + [H] | 382.7 |
| C-H | O=C(O)C1C[CH]C1=O + [H] | 390.4 |
| C-H | O=C(O)C1[CH]CC1=O + [H] | 428.2 |
| C-O | O=[C]C1CCC1=O + [OH] | 457.6 |
| O-H | [O]C(=O)C1CCC1=O + [H] | 462.3 |